**Bonds broken and formed (computed, gas phase, 298.15 K, bond dissociation enthalpies in kcal/mol, from a machine-learned potential, ±0.6 kcal/mol)**

C#Cc1ccc(OP(=O)(OC)OC)cc1 + hydrogen fluoride (F) → COP(=O)(OC)Oc1ccc(F)cc1 + acetylene (C#C): ΔH 16.9 kcal/mol
  broken: C-C in C#Cc1ccc(OP(=O)(OC)OC)cc1 140.3, F-H in hydrogen fluoride (F) 136.3
  formed: C-F in COP(=O)(OC)Oc1ccc(F)cc1 126.5, C-H in acetylene (C#C) 133.2

C#CCC(=O)C=CCC(C)C + hydrogen ([H][H]) → C#CCC(=O)C=CCCC + methane (C): ΔH -10.6 kcal/mol
  broken: C-C in C#CCC(=O)C=CCC(C)C 89.1, H-H in hydrogen ([H][H]) 104.1
  formed: C-H in C#CCC(=O)C=CCCC 99.1, C-H in methane (C) 104.7

CN(CC(F)(F)F)C(=O)CN + hydrogen fluoride (F) → fluoromethane (CF) + NCC(=O)NCC(F)(F)F: ΔH 4.8 kcal/mol
  broken: C-N in CN(CC(F)(F)F)C(=O)CN 89.8, F-H in hydrogen fluoride (F) 136.3
  formed: C-F in fluoromethane (CF) 110.3, N-H in NCC(=O)NCC(F)(F)F 111.0

CCCNC(=O)C(N)NC(C)=O + chloromethane (CCl) → methane (C) + CCCNC(=O)C(N)(Cl)NC(C)=O: ΔH -4.5 kcal/mol
  broken: H-C in CCCNC(=O)C(N)NC(C)=O 83.7, C-Cl in chloromethane (CCl) 83.6
  formed: H-C in methane (C) 104.7, C-Cl in CCCNC(=O)C(N)(Cl)NC(C)=O 67.1

COC(=O)c1ccc(C(N)=O)nn1 + hydrogen ([H][H]) → methyl formate (COC=O) + NC(=O)c1cccnn1: ΔH -3.7 kcal/mol
  broken: C-C in COC(=O)c1ccc(C(N)=O)nn1 101.2, H-H in hydrogen ([H][H]) 104.1
  formed: C-H in methyl formate (COC=O) 99.4, C-H in NC(=O)c1cccnn1 109.6